Reaction thermochemistry (calculated, gas phase, 298.15 K, ±0.7 kcal/mol)

| reaction | type | heat of reaction (kcal/mol) |
| --- | --- | --- |
| CC(CCCl)C(N)=O + chlorine (ClCl) ⇌ CC(CC(Cl)Cl)C(N)=O + hydrogen chloride (Cl) | chlorination of a saturated carbon | -26.9 |
| CC(CCCl)C(N)=O + chlorine (ClCl) ⇌ CC(Cl)(CCCl)C(N)=O + hydrogen chloride (Cl) | chlorination of a saturated carbon | -29.8 |
| CC(CCCl)C(N)=O + methane (C) ⇌ ethane (CC) + NC(=O)CCCCl | exchange of groups with methane | 4.1 |
| CC(CCCl)C(N)=O ⇌ C=CC(C)C(N)=O + hydrogen chloride (Cl) | loss of hydrogen chloride | 16.3 |
| C=CCC(=O)Nc1cccc(Cl)c1 + hydrogen bromide (Br) ⇌ CC(Br)CC(=O)Nc1cccc(Cl)c1 | addition of hydrogen bromide to the C=C bond | -18.8 |
| C=CCC(=O)Nc1cccc(Cl)c1 + hydrogen ([H][H]) ⇌ CCCC(=O)Nc1cccc(Cl)c1 | hydrogenation of the C=C bond | -30.0 |
| C=CCC(=O)Nc1cccc(Cl)c1 + nitric acid (O[N+](=O)[O-]) ⇌ C=CCC(=O)Nc1cc(Cl)cc([N+](=O)[O-])c1 + water (O) | nitration of the aromatic ring with nitric acid | -29.2 |
| C=CCC(=O)Nc1cccc(Cl)c1 + hydrogen chloride (Cl) ⇌ CC(Cl)CC(=O)Nc1cccc(Cl)c1 | addition of hydrogen chloride to the C=C bond | -17.1 |
| OCc1cocc1O + methane (C) ⇌ methanol (CO) + Cc1cocc1O | exchange of groups with methane | 6.8 |
| OCc1cocc1O + nitric acid (O[N+](=O)[O-]) ⇌ O=[N+]([O-])c1occ(CO)c1O + water (O) | nitration of the aromatic ring with nitric acid | -30.1 |
| OCc1cocc1O + chlorine (ClCl) ⇌ OCc1coc(Cl)c1O + hydrogen chloride (Cl) | chlorination of the aromatic ring | -26.0 |
| OCc1cocc1O + nitric acid (O[N+](=O)[O-]) ⇌ O=[N+]([O-])c1occ(O)c1CO + water (O) | nitration of the aromatic ring with nitric acid | -27.3 |
| NC(=O)c1ccc2ccc(Cl)nc2c1 + nitric acid (O[N+](=O)[O-]) ⇌ NC(=O)c1ccc2ccc(Cl)nc2c1[N+](=O)[O-] + water (O) | nitration of the aromatic ring with nitric acid | -22.0 |
| NC(=O)c1ccc2ccc(Cl)nc2c1 + nitric acid (O[N+](=O)[O-]) ⇌ NC(=O)c1ccc2c([N+](=O)[O-])cc(Cl)nc2c1 + water (O) | nitration of the aromatic ring with nitric acid | -23.1 |
| NC(=O)c1ccc2ccc(Cl)nc2c1 + water (O) ⇌ ammonia (N) + O=C(O)c1ccc2ccc(Cl)nc2c1 | hydrolysis of the C(=O)-N bond | 0.5 |
| NC(=O)c1ccc2ccc(Cl)nc2c1 + methane (C) ⇌ Cc1ccc2ccc(Cl)nc2c1 + formamide (NC=O) | exchange of groups with methane | 7.5 |
| C#CCCC(N)(C#N)[Si](C)(C)C + chlorine (ClCl) ⇌ C#CCCC(N)(C#N)[Si](C)(C)CCl + hydrogen chloride (Cl) | chlorination of a saturated carbon | -24.6 |
| C#CCCC(N)(C#N)[Si](C)(C)C + chlorine (ClCl) ⇌ C#CCC(Cl)C(N)(C#N)[Si](C)(C)C + hydrogen chloride (Cl) | chlorination of a saturated carbon | -27.3 |
| C#CCCC(N)(C#N)[Si](C)(C)C + water (O) ⇌ C#CCCC(N)(C(N)=O)[Si](C)(C)C | addition of water to the C≡N bond | -19.5 |
| C#CCCC(N)(C#N)[Si](C)(C)C + hydrogen ([H][H]) ⇌ C=CCCC(N)(C#N)[Si](C)(C)C | hydrogenation of the C#C bond to C=C | -40.3 |
| C#Cc1ccc(SC)s1 + chlorine (ClCl) ⇌ C#Cc1sc(SC)cc1Cl + hydrogen chloride (Cl) | chlorination of the aromatic ring | -27.3 |
| C#Cc1ccc(SC)s1 + hydrogen peroxide (OO) ⇌ C#Cc1ccc(S(C)=O)s1 + water (O) | oxidation of the sulfur atom with hydrogen peroxide | -48.7 |
| C#Cc1ccc(SC)s1 + nitric acid (O[N+](=O)[O-]) ⇌ C#Cc1cc([N+](=O)[O-])c(SC)s1 + water (O) | nitration of the aromatic ring with nitric acid | -26.0 |
| C#Cc1ccc(SC)s1 + methane (C) ⇌ acetylene (C#C) + CSc1ccc(C)s1 | exchange of groups with methane | 7.4 |
| CC(Cl)c1ccc(N)cc1 + chlorine (ClCl) ⇌ CC(Cl)c1ccc(N)c(Cl)c1 + hydrogen chloride (Cl) | chlorination of the aromatic ring | -30.4 |
| CC(Cl)c1ccc(N)cc1 + chlorine (ClCl) ⇌ CC(Cl)(Cl)c1ccc(N)cc1 + hydrogen chloride (Cl) | chlorination of a saturated carbon | -26.8 |
| CC(Cl)c1ccc(N)cc1 + methane (C) ⇌ ethane (CC) + Nc1ccc(CCl)cc1 | exchange of groups with methane | 5.3 |
| CC(Cl)c1ccc(N)cc1 + chlorine (ClCl) ⇌ CC(Cl)c1ccc(N)cc1Cl + hydrogen chloride (Cl) | chlorination of the aromatic ring | -29.0 |
| CC(O)CN=[N+]=[N-] ⇌ CC=CN=[N+]=[N-] + water (O) | loss of water | 8.6 |
| CC(O)CN=[N+]=[N-] + chlorine (ClCl) ⇌ CC(O)(Cl)CN=[N+]=[N-] + hydrogen chloride (Cl) | chlorination of a saturated carbon | -34.9 |
| CC(O)CN=[N+]=[N-] + chlorine (ClCl) ⇌ CC(O)C(Cl)N=[N+]=[N-] + hydrogen chloride (Cl) | chlorination of a saturated carbon | -30.5 |
| CC(O)CN=[N+]=[N-] + methane (C) ⇌ CCN=[N+]=[N-] + ethanol (CCO) | exchange of groups with methane | 7.6 |
| NC(F)C(=O)NCF + water (O) ⇌ NC(F)C(=O)O + NCF | hydrolysis of the C(=O)-N bond | 2.7 |
| NC(F)C(=O)NCF + methane (C) ⇌ CC(=O)NCF + NCF | exchange of groups with methane | 2.0 |
| NC(F)C(=O)NCF + methane (C) ⇌ CC(N)F + O=CNCF | exchange of groups with methane | 3.4 |
| NC(F)C(=O)NCF + chlorine (ClCl) ⇌ NC(F)(Cl)C(=O)NCF + hydrogen chloride (Cl) | chlorination of a saturated carbon | -31.1 |
| COC(=O)C1CC(N(C)C)C(=O)O1 + chlorine (ClCl) ⇌ COC(=O)C1(Cl)CC(N(C)C)C(=O)O1 + hydrogen chloride (Cl) | chlorination of a saturated carbon | -28.3 |
| COC(=O)C1CC(N(C)C)C(=O)O1 + water (O) ⇌ CN(C)C1CC(C(=O)O)OC1=O + methanol (CO) | hydrolysis of the C(=O)-O bond | 4.9 |
| COC(=O)C1CC(N(C)C)C(=O)O1 + chlorine (ClCl) ⇌ COC(=O)C1CC(Cl)(N(C)C)C(=O)O1 + hydrogen chloride (Cl) | chlorination of a saturated carbon | -33.0 |
| COC(=O)C1CC(N(C)C)C(=O)O1 + methane (C) ⇌ CC1CC(N(C)C)C(=O)O1 + methyl formate (COC=O) | exchange of groups with methane | 4.2 |
| Fc1ccc(C2CSCS2)cc1 + chlorine (ClCl) ⇌ Fc1ccc(C2CSCS2)cc1Cl + hydrogen chloride (Cl) | chlorination of the aromatic ring | -26.6 |
| Fc1ccc(C2CSCS2)cc1 + nitric acid (O[N+](=O)[O-]) ⇌ O=[N+]([O-])c1cc(C2CSCS2)ccc1F + water (O) | nitration of the aromatic ring with nitric acid | -23.2 |
| Fc1ccc(C2CSCS2)cc1 + nitric acid (O[N+](=O)[O-]) ⇌ O=[N+]([O-])c1cc(F)ccc1C1CSCS1 + water (O) | nitration of the aromatic ring with nitric acid | -26.7 |
| Fc1ccc(C2CSCS2)cc1 + hydrogen peroxide (OO) ⇌ O=S1CSCC1c1ccc(F)cc1 + water (O) | oxidation of the sulfur atom with hydrogen peroxide | -52.9 |
| C#CCN=Cc1ccco1 + methane (C) ⇌ propyne (C#CC) + CN=Cc1ccco1 | exchange of groups with methane | 0.1 |
| C#CCN=Cc1ccco1 + nitric acid (O[N+](=O)[O-]) ⇌ C#CCN=Cc1occc1[N+](=O)[O-] + water (O) | nitration of the aromatic ring with nitric acid | -25.2 |
| C#CCN=Cc1ccco1 + chlorine (ClCl) ⇌ C#CCN=Cc1cc(Cl)co1 + hydrogen chloride (Cl) | chlorination of the aromatic ring | -25.7 |
| C#CCN=Cc1ccco1 + nitric acid (O[N+](=O)[O-]) ⇌ C#CCN=Cc1ccc([N+](=O)[O-])o1 + water (O) | nitration of the aromatic ring with nitric acid | -24.8 |